# Geometry and vibrations, calculated (gas phase, Å, at the energy minimum)

## C#C[C@H]1C[C@H]1/C=C/C=O, C8H8O

Vibrational wavenumbers, cm⁻¹: 55, 99, 136, 161, 196, 226, 323, 401, 409, 512, 550, 620, 630, 668, 774, 830, 843, 894, 959, 986, 996, 1024, 1073, 1124, 1126, 1140, 1193, 1222, 1266, 1324, 1380, 1393, 1433, 1492, 1692, 1748, 2178, 2920, 3145, 3154, 3179, 3185, 3187, 3252, 3463
Zero-point energy: 350 kJ/mol
Entropy at 298.15 K (vibrations below 60 cm^-1 counted as 60): 395.1 J/(mol K)
Rotational constants (GHz): 3.236, 0.776, 0.658

17
C8H8O
C 1.0371 2.2466 -1.7932
C 1.1247 1.0598 -1.5982
C 1.2300 -0.3528 -1.3491
C 1.8741 -0.8338 -0.0806
C 0.3852 -0.9938 -0.2502
C -0.5220 -0.1591 0.5395
C -1.6938 -0.5715 1.0413
C -2.5214 0.3503 1.8207
O -3.5885 0.0591 2.3155
H 0.9607 3.2897 -1.9741
H 1.3733 -0.9633 -2.2284
H 2.2094 -0.0745 0.6094
H 2.4822 -1.7230 -0.1306
H 0.0299 -1.9898 -0.4723
H -0.2103 0.8658 0.7180
H -2.0681 -1.5767 0.8953
H -2.1024 1.3670 1.9369

## C#C[C@H]1C[C@H]1/C=C\C=O, C8H8O

Vibrational wavenumbers, cm⁻¹: 36, 109, 131, 166, 190, 244, 311, 408, 432, 516, 571, 624, 668, 674, 772, 793, 832, 872, 946, 990, 1003, 1023, 1060, 1074, 1124, 1136, 1188, 1220, 1273, 1347, 1389, 1414, 1465, 1492, 1679, 1738, 2178, 2955, 3153, 3157, 3182, 3193, 3206, 3251, 3463
Zero-point energy: 351 kJ/mol
Entropy at 298.15 K (vibrations below 60 cm^-1 counted as 60): 392.9 J/(mol K)
Rotational constants (GHz): 3.800, 0.765, 0.683

17
C8H8O
C -2.9735 1.2203 0.5696
C -1.8283 1.4073 0.2415
C -0.4608 1.6248 -0.1467
C 0.6277 1.5432 0.8844
C 0.5268 0.4597 -0.1591
C 0.0582 -0.8686 0.2556
C 0.4986 -2.0601 -0.1814
C 1.5539 -2.2481 -1.1790
O 1.9282 -3.3425 -1.5464
H -3.9840 1.0629 0.8540
H -0.3227 2.3442 -0.9404
H 1.4480 2.2391 0.8077
H 0.3245 1.2845 1.8876
H 1.2522 0.5065 -0.9555
H -0.7321 -0.8612 0.9982
H 0.0679 -2.9718 0.2102
H 2.0153 -1.3404 -1.6003

## C=CC[C@H](c1cc(SC)nnc1/C=N/c1ccon1)[C@@H]1CCNC1, C17H21N5OS

Vibrational wavenumbers, cm⁻¹: 20, 28, 39, 40, 47, 55, 58, 78, 81, 101, 106, 112, 159, 166, 180, 190, 198, 220, 226, 258, 259, 324, 352, 369, 401, 420, 445, 446, 464, 512, 547, 600, 602, 625, 630, 690, 704, 714, 724, 742, 764, 786, 800, 804, 830, 850, 871, 886, 904, 916, 922, 929, 938, 944, 946, 959, 971, 984, 994, 1014, 1018, 1020, 1030, 1036, 1052, 1070, 1096, 1106, 1114, 1129, 1137, 1157, 1174, 1190, 1225, 1240, 1251, 1266, 1275, 1289, 1302, 1306, 1323, 1324, 1337, 1346, 1354, 1362, 1366, 1371, 1379, 1402, 1431, 1450, 1460, 1464, 1471, 1480, 1488, 1492, 1499, 1502, 1522, 1549, 1597, 1616, 1679, 1692, 3012, 3028, 3041, 3044, 3056, 3064, 3082, 3092, 3095, 3099, 3110, 3117, 3136, 3145, 3164, 3171, 3197, 3232, 3271, 3295, 3515
Zero-point energy: 959 kJ/mol
Entropy at 298.15 K (vibrations below 60 cm^-1 counted as 60): 684.8 J/(mol K)
Rotational constants (GHz): 0.233, 0.147, 0.108

45
C17H21N5OS
C 3.1772 -2.3387 -0.2910
C 2.4503 -1.2435 -0.5098
C 1.0234 -1.2588 -0.9616
C 0.0402 -0.6394 0.0590
C 0.3166 0.8398 0.1936
C 1.0931 1.3404 1.2120
C 1.3419 2.7184 1.2711
S 2.3269 3.3197 2.5818
C 2.3413 5.0817 2.2252
N 0.8584 3.5824 0.3827
N 0.1102 3.1161 -0.6092
C -0.1591 1.8122 -0.7257
C -0.9961 1.5762 -1.9106
N -1.4159 0.4263 -2.2820
C -2.1415 0.3852 -3.4733
C -3.2682 -0.4428 -3.7343
C -3.5721 -0.1479 -5.0172
O -2.7119 0.7548 -5.5140
N -1.7970 1.0934 -4.5241
C 0.0513 -1.3845 1.3904
C -0.3545 -2.8632 1.2490
C -1.1534 -3.1813 2.5379
N -1.1575 -1.9693 3.3700
C -0.9576 -0.8722 2.4274
H 2.7584 -3.3264 -0.4367
H 4.2088 -2.2780 0.0250
H 2.9093 -0.2715 -0.3598
H 0.9243 -0.7135 -1.9025
H 0.7152 -2.2868 -1.1562
H -0.9541 -0.7473 -0.3741
H 1.5142 0.6926 1.9677
H 2.8077 5.2710 1.2640
H 2.9241 5.5330 3.0243
H 1.3307 5.4763 2.2253
H -1.2326 2.4868 -2.4614
H -3.7580 -1.1225 -3.0630
H -4.3362 -0.4869 -5.6937
H 1.0507 -1.3490 1.8341
H 0.5140 -3.5089 1.1299
H -0.9851 -2.9972 0.3680
H -2.1835 -3.4340 2.2865
H -0.7395 -4.0165 3.0987
H -0.3603 -1.9997 3.9932
H -1.9101 -0.6555 1.9323
H -0.6442 0.0288 2.9510

## C=CC[C@H](c1cc(SC)nnc1/C=N\c1ccon1)[C@H]1CCNC1, C17H21N5OS

Vibrational wavenumbers, cm⁻¹: 26, 28, 37, 42, 47, 53, 61, 70, 85, 94, 102, 116, 130, 152, 173, 200, 212, 229, 264, 289, 306, 339, 339, 373, 385, 417, 438, 455, 478, 551, 569, 593, 595, 614, 627, 652, 669, 688, 702, 741, 752, 775, 791, 815, 868, 884, 891, 898, 900, 915, 916, 940, 943, 952, 959, 963, 967, 984, 994, 1000, 1017, 1020, 1027, 1054, 1062, 1067, 1097, 1112, 1126, 1139, 1146, 1148, 1158, 1198, 1207, 1226, 1250, 1258, 1265, 1291, 1297, 1306, 1321, 1334, 1335, 1338, 1352, 1356, 1361, 1386, 1396, 1406, 1428, 1444, 1452, 1458, 1464, 1479, 1482, 1487, 1507, 1512, 1531, 1555, 1604, 1622, 1693, 1704, 2924, 2967, 3017, 3030, 3049, 3064, 3067, 3083, 3092, 3101, 3119, 3125, 3138, 3146, 3163, 3169, 3183, 3234, 3272, 3298, 3534
Zero-point energy: 959 kJ/mol
Entropy at 298.15 K (vibrations below 60 cm^-1 counted as 60): 682.2 J/(mol K)
Rotational constants (GHz): 0.216, 0.184, 0.148

45
C17H21N5OS
C 3.3428 2.7733 -1.1294
C 2.4527 1.8687 -1.5355
C 0.9818 2.1293 -1.6418
C 0.1497 1.3599 -0.5996
C 0.4035 -0.1249 -0.7025
C -0.1256 -0.8945 -1.7100
C 0.1438 -2.2709 -1.7055
S -0.5505 -3.2486 -2.9797
C 0.0362 -4.8831 -2.5164
N 0.8913 -2.8651 -0.7801
N 1.4124 -2.1256 0.2001
C 1.1817 -0.8187 0.2454
C 1.8514 -0.1167 1.3760
N 1.7468 -0.4039 2.6128
C 0.8156 -1.3699 3.0045
C 1.0733 -2.5255 3.7897
C -0.1579 -3.0531 3.9618
O -1.0927 -2.2963 3.3664
N -0.4615 -1.2155 2.7522
C -1.3396 1.6800 -0.7324
C -2.2355 0.9334 0.2894
C -3.0185 2.0429 0.9959
N -3.0311 3.1141 0.0001
C -1.6586 3.1603 -0.4850
H 3.0392 3.7782 -0.8646
H 4.3943 2.5366 -1.0564
H 2.7944 0.8717 -1.7947
H 0.6253 1.8460 -2.6371
H 0.7943 3.1974 -1.5209
H 0.4669 1.6883 0.3949
H -0.7525 -0.4704 -2.4836
H 1.1207 -4.9157 -2.5280
H -0.3261 -5.1492 -1.5290
H -0.3713 -5.5594 -3.2637
H 2.5235 0.6983 1.1182
H 2.0208 -2.8901 4.1373
H -0.5203 -3.9286 4.4702
H -1.6628 1.4320 -1.7455
H -1.6578 0.3407 0.9978
H -2.9145 0.2584 -0.2284
H -4.0311 1.7472 1.2616
H -2.4928 2.3388 1.9136
H -3.3203 3.9984 0.3965
H -1.5830 3.7730 -1.3821
H -0.9583 3.5589 0.2676

## C=CC[C@H](c1cc(SC)nnc1/C=N\c1ccon1)[C@@H]1CCNC1, C17H21N5OS

Vibrational wavenumbers, cm⁻¹: 16, 26, 35, 40, 46, 55, 57, 61, 78, 90, 105, 121, 129, 165, 176, 206, 211, 226, 240, 266, 310, 329, 344, 369, 378, 418, 439, 455, 485, 550, 576, 594, 599, 627, 639, 667, 675, 701, 702, 741, 752, 774, 794, 809, 836, 872, 884, 886, 900, 914, 915, 938, 940, 945, 953, 957, 957, 973, 984, 994, 1015, 1024, 1025, 1036, 1059, 1067, 1098, 1104, 1115, 1122, 1143, 1151, 1158, 1186, 1199, 1239, 1243, 1256, 1283, 1291, 1295, 1309, 1324, 1333, 1338, 1351, 1354, 1357, 1361, 1368, 1394, 1400, 1426, 1450, 1457, 1464, 1468, 1478, 1482, 1488, 1498, 1499, 1519, 1555, 1604, 1617, 1693, 1706, 3004, 3016, 3021, 3045, 3046, 3056, 3064, 3082, 3099, 3112, 3122, 3124, 3137, 3157, 3163, 3170, 3179, 3234, 3271, 3299, 3508
Zero-point energy: 958 kJ/mol
Entropy at 298.15 K (vibrations below 60 cm^-1 counted as 60): 684.6 J/(mol K)
Rotational constants (GHz): 0.256, 0.170, 0.126

45
C17H21N5OS
C -1.3871 -0.8113 -3.5687
C -1.1442 -0.9645 -2.2678
C -1.9795 -0.3462 -1.1901
C -1.1766 0.6412 -0.3233
C -0.0815 -0.0886 0.4197
C -0.3730 -0.9717 1.4339
C 0.6856 -1.6247 2.0765
S 0.3036 -2.7461 3.3630
C 1.9453 -3.3043 3.8365
N 1.9635 -1.4259 1.7584
N 2.2551 -0.5898 0.7666
C 1.2864 0.0457 0.1113
C 1.7726 0.9487 -0.9654
N 2.6304 0.6702 -1.8644
C 3.1049 -0.6392 -1.9863
C 4.4677 -1.0412 -1.9661
C 4.3949 -2.3657 -2.2179
O 3.1225 -2.7506 -2.4006
N 2.2964 -1.6366 -2.2514
C -2.0735 1.4194 0.6402
C -3.0973 2.3346 -0.0653
C -3.0493 3.6641 0.7269
N -2.2649 3.4258 1.9431
C -1.3100 2.3960 1.5504
H -2.2378 -0.2405 -3.9204
H -0.7392 -1.2542 -4.3109
H -0.2728 -1.5349 -1.9639
H -2.8226 0.1815 -1.6386
H -2.3917 -1.1205 -0.5354
H -0.7180 1.3663 -1.0010
H -1.3923 -1.1692 1.7399
H 2.4425 -3.7755 2.9951
H 1.7847 -4.0258 4.6338
H 2.5420 -2.4720 4.1948
H 1.3895 1.9659 -0.9672
H 5.3317 -0.4346 -1.7739
H 5.1341 -3.1423 -2.3003
H -2.6105 0.7092 1.2764
H -2.8212 2.4938 -1.1089
H -4.0937 1.8963 -0.0578
H -2.5400 4.4285 0.1393
H -4.0347 4.0471 0.9815
H -2.8729 3.0447 2.6580
H -0.8622 1.9236 2.4225
H -0.5066 2.8732 0.9782

## NNc1cnnnc1S, C3H5N5S

Vibrational wavenumbers, cm⁻¹: 112, 133, 180, 232, 271, 281, 302, 417, 447, 491, 549, 594, 654, 745, 783, 866, 910, 940, 945, 1004, 1094, 1140, 1174, 1258, 1326, 1373, 1390, 1491, 1588, 1594, 1694, 2707, 3230, 3491, 3531, 3597
Zero-point energy: 254 kJ/mol
Entropy at 298.15 K (vibrations below 60 cm^-1 counted as 60): 377.8 J/(mol K)
Rotational constants (GHz): 1.631, 1.548, 0.800

14
C3H5N5S
N 2.2505 0.5921 -0.4456
N 1.1612 -0.2851 -0.6066
C 0.0413 -0.0104 0.1443
C 0.0067 0.8587 1.2230
N -1.1046 1.0718 1.9336
N -2.2246 0.4585 1.6201
N -2.2636 -0.4062 0.6137
C -1.1756 -0.6550 -0.1047
S -1.2965 -1.8311 -1.4024
H 3.1017 0.0506 -0.4737
H 2.2718 1.2773 -1.1904
H 0.9725 -0.5986 -1.5486
H 0.8856 1.4041 1.5278
H -2.6265 -1.9266 -1.2907